Deprotonation enthalpies (calculated, isolated molecules, 298.15 K, ±0.5 kcal/mol)

O=Cc1cc(CO)nc(C(=O)O)n1

ion formed,atom,deprotonation enthalpy (kcal/mol)
O=Cc1cc(CO)nc(C(=O)[O-])n1,O,332.4
O=Cc1cc(C[O-])nc(C(=O)O)n1,O,349.9

COC(=O)CSCC=O

ion formed,atom,deprotonation enthalpy (kcal/mol)
COC(=O)CS[CH-]C=O,C,349.0
COC(=O)[CH-]SCC=O,C,352.0